Computed reaction energies (gas phase, 298.15 K, ±3 kJ/mol)

| reaction | type | ΔH (kJ/mol) | Gibbs energy of reaction (kJ/mol) | log10 K |
| --- | --- | --- | --- | --- |
| CCOC(=O)c1cccc([N+](=O)[O-])c1 + ClCl = CC(Cl)OC(=O)c1cccc([N+](=O)[O-])c1 + Cl | chlorination of a saturated carbon | -125.6 | -121.1 | 21.2 |
| CCOC(=O)c1cccc([N+](=O)[O-])c1 + O[N+](=O)[O-] = CCOC(=O)c1cc([N+](=O)[O-])ccc1[N+](=O)[O-] + O | nitration of the aromatic ring with nitric acid | -88.2 | -82.3 | 14.4 |
| CCOC(=O)c1cccc([N+](=O)[O-])c1 + C = CC + COC(=O)c1cccc([N+](=O)[O-])c1 | exchange of groups with methane | 24.3 | 20.5 | -3.6 |
| CCOC(=O)c1cccc([N+](=O)[O-])c1 + O[N+](=O)[O-] = CCOC(=O)c1ccc([N+](=O)[O-])c([N+](=O)[O-])c1 + O | nitration of the aromatic ring with nitric acid | -76.7 | -70.3 | 12.3 |
| CCOC(=O)c1cccc([N+](=O)[O-])c1 + C = CCOC=O + Cc1cccc([N+](=O)[O-])c1 | exchange of groups with methane | 37.2 | 24.3 | -4.3 |
| CCOC(=O)c1cccc([N+](=O)[O-])c1 + ClCl = O=C(OCCCl)c1cccc([N+](=O)[O-])c1 + Cl | chlorination of a saturated carbon | -110.5 | -105.4 | 18.5 |
| CCOC(=O)c1cccc([N+](=O)[O-])c1 + 3 [H][H] = CCOC(=O)c1cccc(N)c1 + 2 O | reduction of the nitro group with hydrogen | -461.4 | -447.8 | 78.5 |
| CCOC(=O)c1cccc([N+](=O)[O-])c1 + ClCl = CCOC(=O)c1cccc([N+](=O)[O-])c1Cl + Cl | chlorination of the aromatic ring | -69.6 | -67.8 | 11.9 |
| COC(=O)C1CCCC1C=O + C#N = COC(=O)C1CCCC1C(O)C#N | addition of hydrogen cyanide to the carbonyl group | -64.8 | -13.9 | 2.4 |
| COC(=O)C1CCCC1C=O + O = COC(=O)C1CCCC1C(O)O | hydration of the carbonyl group | -36.0 | 13.7 | -2.4 |
| COC(=O)C1CCCC1C=O + CO = COC(=O)C1CCCC1C(O)OC | addition of methanol to the carbonyl group | -56.4 | -1.2 | 0.2 |
| COC(=O)C1CCCC1C=O + [H][H] = COC(=O)C1CCCC1CO | hydrogenation of the C=O bond | -74.1 | -35.8 | 6.3 |
| COC(=O)C1CCCC1C=O + ClCl = COC(=O)C1CC(Cl)CC1C=O + Cl | chlorination of a saturated carbon | -128.3 | -124.8 | 21.9 |
| COC(=O)C1CCCC1C=O + NO = COC(=O)C1CCCC1C=NO + O | oxime formation | -50.6 | -45.5 | 8.0 |
| COC(=O)C1CCCC1C=O + C = C=O + COC(=O)C1CCCC1C | exchange of groups with methane | 45.7 | 41.3 | -7.2 |
| COC(=O)C1CCCC1C=O + O = CO + O=CC1CCCC1C(=O)O | hydrolysis of the C(=O)-O bond | 23.1 | 17.6 | -3.1 |
| O=C1OCC1[N+](=O)[O-] + ClCl = O=C1OCC1(Cl)[N+](=O)[O-] + Cl | chlorination of a saturated carbon | -94.8 | -91.6 | 16.0 |
| O=C1OCC1[N+](=O)[O-] + ClCl = O=C1OC(Cl)C1[N+](=O)[O-] + Cl | chlorination of a saturated carbon | -115.3 | -113.4 | 19.9 |
| O=C1OCC1[N+](=O)[O-] + 3 [H][H] = NC1COC1=O + 2 O | reduction of the nitro group with hydrogen | -466.6 | -452.7 | 79.3 |
| C=CC(Cl)CC(C=C)OC(C)=O + BrBr = C=CC(CC(Cl)C(Br)CBr)OC(C)=O | addition of bromine to the C=C bond | -109.9 | -56.8 | 9.9 |
| C=CC(Cl)CC(C=C)OC(C)=O = C=CC=CC(C=C)OC(C)=O + Cl | loss of hydrogen chloride | 51.2 | 6.3 | -1.1 |
| C=CC(Cl)CC(C=C)OC(C)=O + Br = C=CC(CC(Cl)CCBr)OC(C)=O | addition of hydrogen bromide to the C=C bond | -77.5 | -29.7 | 5.2 |
| C=CC(Cl)CC(C=C)OC(C)=O + BrBr = C=CC(Cl)CC(OC(C)=O)C(Br)CBr | addition of bromine to the C=C bond | -112.4 | -60.7 | 10.6 |
| C=CC(Cl)CC(C=C)OC(C)=O + ClCl = C=CC(CC(Cl)(Cl)C=C)OC(C)=O + Cl | chlorination of a saturated carbon | -108.7 | -102.0 | 17.9 |
| C=CC(Cl)CC(C=C)OC(C)=O + C = C=CC + C=CC(CCCl)OC(C)=O | exchange of groups with methane | 19.9 | 11.2 | -2.0 |
| C=CC(Cl)CC(C=C)OC(C)=O + Cl = C=CC(CC(Cl)CCCl)OC(C)=O | addition of hydrogen chloride to the C=C bond | -64.1 | -17.0 | 3.0 |
| C=CC(Cl)CC(C=C)OC(C)=O + Br = C=CC(Cl)CC(CCBr)OC(C)=O | addition of hydrogen bromide to the C=C bond | -66.9 | -18.9 | 3.3 |
| [SiH3]c1cccc2ccccc12 + ClCl = [SiH3]c1cc(Cl)cc2ccccc12 + Cl | chlorination of the aromatic ring | -123.3 | -121.4 | 21.3 |
| [SiH3]c1cccc2ccccc12 + ClCl = [SiH3]c1cccc2ccc(Cl)cc12 + Cl | chlorination of the aromatic ring | -123.0 | -121.2 | 21.2 |
| [SiH3]c1cccc2ccccc12 + O[N+](=O)[O-] = O=[N+]([O-])c1ccc2c([SiH3])cccc2c1 + O | nitration of the aromatic ring with nitric acid | -127.5 | -121.9 | 21.4 |
| [SiH3]c1cccc2ccccc12 + O[N+](=O)[O-] = O=[N+]([O-])c1cccc2cccc([SiH3])c12 + O | nitration of the aromatic ring with nitric acid | -98.6 | -89.3 | 15.6 |
| COCNCS(C)(=O)=O + ClCl = COCNCS(=O)(=O)CCl + Cl | chlorination of a saturated carbon | -88.4 | -85.5 | 15.0 |
| COCNCS(C)(=O)=O + ClCl = CS(=O)(=O)CNCOCCl + Cl | chlorination of a saturated carbon | -133.3 | -128.3 | 22.5 |